Calculated geometry (gas phase, Å, at the energy minimum)

24
C10H12O2
H -1.1643 -4.7001 0.8009
H -0.4000 5.3011 -0.8056
C -0.7272 0.0904 -0.3256
H -1.1247 -1.2676 1.5603
H 1.2665 -2.6205 -0.5946
H 0.1059 -4.5001 1.9996
O 0.5376 3.5358 -0.6428
C -0.1847 -4.2568 0.9779
H 2.5743 2.0616 -0.4602
C -0.6758 4.2543 -0.7398
C 0.5164 -2.0750 -0.0390
H -1.7042 1.9807 -0.5647
C 1.6619 0.1245 -0.2663
H 2.6071 -0.3958 -0.1871
O -1.1815 -2.2266 1.6353
C 0.4697 -0.6138 -0.2053
C 1.6539 1.4971 -0.4166
C -0.2525 -2.7801 0.8048
H -1.2993 4.0974 0.1421
H -1.6660 -0.4489 -0.3467
C -0.7535 1.4792 -0.4708
H -1.2342 3.9677 -1.6327
C 0.4418 2.1863 -0.5106
H 0.5328 -4.6907 0.2874

Structure: COc1ccc(/C=C(/C)O)cc1

24
C10H12O2
H 1.2214 -1.1875 0.1714
H 1.0658 0.9134 -2.8256
C 0.7509 -1.1390 -2.7479
H -1.5400 2.8566 0.7337
C -0.4938 1.5968 -0.6613
H -1.2314 -0.1635 3.9412
C -0.9441 1.9664 0.5917
C -0.6356 1.1825 1.7053
H -0.7456 2.2099 -1.5168
H 1.5816 -0.5439 -4.3597
H 1.0703 -3.0606 -1.8726
O -1.1249 1.6250 2.8955
C 0.7328 0.0864 -2.2045
C 0.2714 0.4367 -0.8535
H -0.3527 -2.9293 -2.8954
C 0.5899 -0.3159 0.2741
C 0.2441 -2.4054 -2.1499
H 0.2486 0.7900 4.2085
C -0.8278 0.8462 4.0366
H -0.3638 -2.2102 -1.2723
H 0.4112 -0.5735 2.3914
O 1.2347 -1.3681 -4.0089
H -1.3018 1.3481 4.8733
C 0.1387 0.0388 1.5459

Structure: COc1ccc(/C=C(\C)O)cc1